Calculated effects of one substituent (isolated molecules, 298.15 K, from a machine-learned potential, ±0.02 eV)

**Bond dissociation enthalpy**

substituent: molecule | product | bond dissociation enthalpy (eV)
4-aminophenyl: Nc1ccc(CC(=O)Cc2cccs2)cc1 | [CH2]c1ccc(N)cc1 + O=[C]Cc1cccs1 | 3.150
methylthio: CSCC(=O)Cc1cccs1 | [CH2]SC + O=[C]Cc1cccs1 | 3.361
carboxy: O=C(O)CC(=O)Cc1cccs1 | [CH2]C(=O)O + O=[C]Cc1cccs1 | 3.474
chloro: O=C(CCl)Cc1cccs1 | O=[C]Cc1cccs1 + [CH2]Cl | 3.508
cyclopropyl: O=C(Cc1cccs1)CC1CC1 | O=[C]Cc1cccs1 + [CH2]C1CC1 | 3.553
trifluoromethoxy: O=C(COC(F)(F)F)Cc1cccs1 | O=[C]Cc1cccs1 + [CH2]OC(F)(F)F | 3.581
H: CC(=O)Cc1cccs1 | [CH3] + O=[C]Cc1cccs1 | 3.693
trimethylsilyl: C[Si](C)(C)CC(=O)Cc1cccs1 | [CH2][Si](C)(C)C + O=[C]Cc1cccs1 | 3.729

methylthio: C#CCCSC | C#C[CH]CSC + [H] | 3.799
isopropyl: C#CCCC(C)C | C#C[CH]CC(C)C + [H] | 3.845
H: C#CCC | C#C[CH]C + [H] | 3.846
methyl: C#CCCC | C#C[CH]CC + [H] | 3.871
4-methylphenyl: C#CCCc1ccc(C)cc1 | C#C[CH]Cc1ccc(C)cc1 + [H] | 3.876
phenyl: C#CCCc1ccccc1 | C#C[CH]Cc1ccccc1 + [H] | 3.878
4-cyanophenyl: C#CCCc1ccc(C#N)cc1 | C#C[CH]Cc1ccc(C#N)cc1 + [H] | 3.879
formyl: C#CCCC=O | C#C[CH]CC=O + [H] | 3.882
propargyl: C#CCCCC#C | C#C[CH]CCC#C + [H] | 3.889
cyanomethyl: C#CCCCC#N | C#C[CH]CCC#N + [H] | 3.890
fluoromethyl: C#CCCCF | C#C[CH]CCF + [H] | 3.891
chloro: C#CCCCl | C#C[CH]CCl + [H] | 3.891
acetyl: C#CCCC(C)=O | C#C[CH]CC(C)=O + [H] | 3.893
acetoxy: C#CCCOC(C)=O | C#C[CH]COC(C)=O + [H] | 3.903
methoxy: C#CCCOC | C#C[CH]COC + [H] | 3.920
cyano: C#CCCC#N | C#C[CH]CC#N + [H] | 3.924
fluoro: C#CCCF | C#C[CH]CF + [H] | 3.927
hydroxy: C#CCCO | C#C[CH]CO + [H] | 3.934

**Proton affinity**

substituent: molecule | product | proton affinity (eV)
H: CNC(=O)NCN(C)C | CNC(=[OH+])NCN(C)C | 9.769
methoxy: COCNC(=O)NCN(C)C | COCNC(=[OH+])NCN(C)C | 9.788
acetamido: CC(=O)NCNC(=O)NCN(C)C | CC(=O)NCNC(=[OH+])NCN(C)C | 9.945
carbamoyl: CN(C)CNC(=O)NCC(N)=O | CN(C)CNC(=[OH+])NCC(N)=O | 10.017
hydroxymethyl: CN(C)CNC(=O)NCCO | CN(C)CNC(=[OH+])NCCO | 10.020
methyl: CCNC(=O)NCN(C)C | CCNC(=[OH+])NCN(C)C | 10.031
isopropyl: CC(C)CNC(=O)NCN(C)C | CC(C)CNC(=[OH+])NCN(C)C | 10.039
tert-butyl: CN(C)CNC(=O)NCC(C)(C)C | CN(C)CNC(=[OH+])NCC(C)(C)C | 10.040
ethyl: CCCNC(=O)NCN(C)C | CCCNC(=[OH+])NCN(C)C | 10.041
phenyl: CN(C)CNC(=O)NCc1ccccc1 | CN(C)CNC(=[OH+])NCc1ccccc1 | 10.176
dimethylamino: CN(C)CNC(=O)NCN(C)C | CN(C)CNC(=[OH+])NCN(C)C | 10.261